## Bond strengths of O=C(O)CN(O)C(=O)O, calculated (gas phase, 298.15 K, from a machine-learned potential, ±2 kJ/mol)

bond,radicals formed,bond dissociation enthalpy (kJ/mol)
O-H,[O]C(=O)CN(O)C(=O)O + hydrogen atom ([H]),469
C-O,O=[C]CN(O)C(=O)O + hydroxyl radical ([OH]),460
C-O,O=[C]N(O)CC(=O)O + hydroxyl radical ([OH]),453
O-H,[O]C(=O)N(O)CC(=O)O + hydrogen atom ([H]),385
C-C,O=[C]O + [CH2]N(O)C(=O)O,358
C-H,O=C(O)[CH]N(O)C(=O)O + hydrogen atom ([H]),353
C-N,O=C(O)C[N]O + O=[C]O,335
O-H,[O]N(CC(=O)O)C(=O)O + hydrogen atom ([H]),321
N-O,O=C(O)C[N]C(=O)O + hydroxyl radical ([OH]),285
C-N,[CH2]C(=O)O + O=C(O)[N]O,280